Enthalpies of homolysis of COCOC(=O)c1cccc(OC(C)=O)c1 (calculated, isolated molecules, 298.15 K, ±3 kJ/mol):

bond: radicals formed; enthalpy of homolysis (kJ/mol)
- C-H: COCOC(=O)c1[c]c(OC(C)=O)ccc1 + hydrogen atom, [H]; 484
- C-H: COCOC(=O)c1[c]ccc(OC(C)=O)c1 + hydrogen atom, [H]; 478
- C-H: COCOC(=O)c1cc[c]c(OC(C)=O)c1 + hydrogen atom, [H]; 476
- C-H: COCOC(=O)c1c[c]cc(OC(C)=O)c1 + hydrogen atom, [H]; 474
- C-C: COCO[C]=O + CC(=O)Oc1c[c]ccc1; 445
- C-O: COCOC(=O)c1c[c]ccc1 + CC([O])=O; 418
- C-H: [CH2]C(=O)Oc1cccc(C(=O)OCOC)c1 + hydrogen atom, [H]; 413
- C-H: CO[CH]OC(=O)c1cccc(OC(C)=O)c1 + hydrogen atom, [H]; 410
- C-H: [CH2]OCOC(=O)c1cccc(OC(C)=O)c1 + hydrogen atom, [H]; 409
- C-O: COC[O] + CC(=O)Oc1cccc([C]=O)c1; 407
- C-C: COCOC(=O)c1cccc(O[C]=O)c1 + methyl radical, [CH3]; 396
- C-O: [CH2]OC + CC(=O)Oc1cccc(C([O])=O)c1; 376
- C-O: methoxy radical, C[O] + [CH2]OC(=O)c1cccc(OC(C)=O)c1; 371
- C-O: methyl radical, [CH3] + CC(=O)Oc1cccc(C(=O)OC[O])c1; 346
- C-O: COCOC(=O)c1cccc([O])c1 + acetyl radical, C[C]=O; 322